## Calculated electron affinities of radicals (gas phase, 298.15 K, ±0.5 kcal/mol)

radical,anion,electron affinity (kcal/mol)
C[N+](C)([O-])C[CH]C(N)=O,C[N+](C)([O-])C[CH-]C(N)=O,51.7
C[N+](C)([O-])CCC([NH])=O,C[N+](C)([O-])CCC([NH-])=O,74.1